Electron affinities of radicals (computed, isolated molecules, 298.15 K, ±0.4 kcal/mol):

radical: anion, electron affinity (kcal/mol)
- [O]C=CO: [O-]C=CO, 32.9